Geometry and vibrations of C#CC/N=C(/CCOC)OC, C8H13NO2, computed (isolated molecules, Å, at the energy minimum)

Harmonic vibrations (cm^-1): 29, 54, 68, 81, 98, 129, 142, 202, 214, 223, 246, 281, 303, 319, 435, 482, 568, 588, 633, 636, 659, 823, 856, 966, 970, 999, 1062, 1089, 1107, 1133, 1171, 1178, 1180, 1186, 1231, 1232, 1258, 1260, 1317, 1364, 1376, 1439, 1467, 1478, 1484, 1488, 1500, 1514, 1514, 1515, 1528, 1736, 2183, 2996, 3019, 3027, 3043, 3050, 3051, 3058, 3063, 3091, 3124, 3140, 3163, 3468
Zero-point energy: 528.1 kJ/mol
Entropy at 298.15 K (vibrations below 60 cm^-1 counted as 60): 484.7 J/(mol K)
Rotational constants (GHz): 1.171, 0.595, 0.399

24
C#CC/N=C(/CCOC)OC C8H13NO2
H 0.821 1.412 -2.931
C 0.901 0.331 -3.032
H -0.202 1.136 1.499
H 1.929 0.279 -0.506
N -1.000 -0.766 -0.220
C 0.775 0.723 1.233
H -4.442 -3.160 1.349
C 0.936 0.665 -0.269
H 1.842 0.667 3.608
H 2.568 2.283 3.452
H -1.467 -2.358 -1.519
H 1.901 0.009 -2.750
H 0.832 -0.281 1.663
H 0.893 1.678 -0.673
C 1.747 1.648 3.132
H 0.713 0.053 -4.063
O 1.815 1.540 1.730
C -0.113 -0.189 -0.915
H -2.508 -0.963 -1.679
C -2.934 -2.188 -0.035
C -3.739 -2.706 0.697
C -1.971 -1.574 -0.949
H 0.799 2.097 3.447
O -0.097 -0.337 -2.268